# Calculated conformers (isolated molecules, atoms numbered as in the SMILES, hydrogens last, ±0.4 kJ/mol)

## CC(=O)OCC[C@H]([SiH3])Cl

conformer: shape, energy above the lowest (kJ/mol)
1: C1-C2-O4-C5 -180°; C2-O4-C5-C6 82°; O4-C5-C6-C7 58°; C5-C6-C7-Si8 -177°, 0.0
2: C1-C2-O4-C5 179°; C2-O4-C5-C6 179°; O4-C5-C6-C7 61°; C5-C6-C7-Si8 -176°, 0.7
3: C1-C2-O4-C5 -178°; C2-O4-C5-C6 176°; O4-C5-C6-C7 -67°; C5-C6-C7-Si8 56°, 0.8
4: C1-C2-O4-C5 180°; C2-O4-C5-C6 -81°; O4-C5-C6-C7 178°; C5-C6-C7-Si8 -178°, 2.4
5: C1-C2-O4-C5 -179°; C2-O4-C5-C6 -180°; O4-C5-C6-C7 -58°; C5-C6-C7-Si8 -63°, 4.6

## O=C1O[C@H](O)C[C@@H]1Cc1ccccc1

1: O3-C4-O5-H16 -71°; C6-C7-C8-C9 -54°; C7-C8-C9-C10 98°, 0.0
2: O3-C4-O5-H16 59°; C6-C7-C8-C9 66°; C7-C8-C9-C10 -103°, 2.1
3: O3-C4-O5-H16 67°; C6-C7-C8-C9 -50°; C7-C8-C9-C10 -83°, 6.3
4: O3-C4-O5-H16 67°; C6-C7-C8-C9 65°; C7-C8-C9-C10 -99°, 6.9
5: O3-C4-O5-H16 -66°; C6-C7-C8-C9 -49°; C7-C8-C9-C10 -82°, 6.9

## C[P@](CS(C)(=O)=O)n1nnc(/N=C(\Cl)c2ncco2)n1

1: C1-P2-C3-S4 90°; P2-C3-S4-C5 73°; C1-P2-N8-N9 -135°; N10-C11-N12-C13 -65°; N12-C13-C15-N16 177°, 0.0
2: C1-P2-C3-S4 89°; P2-C3-S4-C5 74°; C1-P2-N8-N9 -126°; N10-C11-N12-C13 63°; N12-C13-C15-N16 -178°, 0.1
3: C1-P2-C3-S4 91°; P2-C3-S4-C5 72°; C1-P2-N8-N9 -140°; N10-C11-N12-C13 -77°; N12-C13-C15-N16 177°, 0.4
4: C1-P2-C3-S4 91°; P2-C3-S4-C5 73°; C1-P2-N8-N9 18°; N10-C11-N12-C13 -56°; N12-C13-C15-N16 179°, 3.0
5: C1-P2-C3-S4 -174°; P2-C3-S4-C5 -62°; C1-P2-N8-N9 -136°; N10-C11-N12-C13 -79°; N12-C13-C15-N16 179°, 6.0

## CN[C@H]1O[C@H]2C[C@@]2(C(N)=O)[C@H]1Br

1: C1-N2-C3-O4 62°; C6-C7-C8-N9 133°; C7-C8-N9-H21 -22°, 0.0
2: C1-N2-C3-O4 63°; C6-C7-C8-N9 -2°; C7-C8-N9-H21 26°, 4.9
3: C1-N2-C3-O4 71°; C6-C7-C8-N9 2°; C7-C8-N9-H21 25°, 9.9
4: C1-N2-C3-O4 -36°; C6-C7-C8-N9 1°; C7-C8-N9-H21 175°, 22.8
5: C1-N2-C3-O4 170°; C6-C7-C8-N9 -115°; C7-C8-N9-H21 178°, 33.0

## CN[C@H]1O[C@H]2C[C@@]2(C(N)=O)[C@@H]1Br

1: C1-N2-C3-O4 158°; C6-C7-C8-N9 132°; C7-C8-N9-H21 174°, 0.0
2: C1-N2-C3-O4 68°; C6-C7-C8-N9 125°; C7-C8-N9-H21 21°, 6.3
3: C1-N2-C3-O4 160°; C6-C7-C8-N9 -83°; C7-C8-N9-H21 -27°, 9.6
4: C1-N2-C3-O4 59°; C6-C7-C8-N9 -90°; C7-C8-N9-H21 -172°, 11.4

## O=C(O)[C@H](CCc1ccncn1)n1cnc2ccccc21

1: O1-C2-O3-H22 2°; O1-C2-C4-C5 2°; C2-C4-C5-C6 -179°; C4-C5-C6-C7 80°; C5-C6-C7-C8 -126°, 0.0
2: O1-C2-O3-H22 -2°; O1-C2-C4-C5 -130°; C2-C4-C5-C6 172°; C4-C5-C6-C7 80°; C5-C6-C7-C8 -120°, 7.0
3: O1-C2-O3-H22 1°; O1-C2-C4-C5 12°; C2-C4-C5-C6 65°; C4-C5-C6-C7 64°; C5-C6-C7-C8 99°, 7.0
4: O1-C2-O3-H22 1°; O1-C2-C4-C5 7°; C2-C4-C5-C6 -77°; C4-C5-C6-C7 -80°; C5-C6-C7-C8 133°, 7.1
5: O1-C2-O3-H22 2°; O1-C2-C4-C5 8°; C2-C4-C5-C6 66°; C4-C5-C6-C7 63°; C5-C6-C7-C8 -162°, 7.8